Computed bond lengths and angles (isolated molecules, atoms numbered as in the SMILES, hydrogens last)

C=Cc1cnc2cc(C=O)nnc2c1C

bond: length (Å)
C1=C2: 1.337
C2-C3: 1.468
C3:C4: 1.428
C4:N5: 1.307
N5:C6: 1.364
C6:C7: 1.397
C7:C8: 1.375
C8-C9: 1.486
C9=O10: 1.208
C8:N11: 1.357
N11:N12: 1.300
N12:C13: 1.363
C13:C14: 1.427
C14-C15: 1.499
C14:C3: 1.380
C13:C6: 1.413

angle: value (degrees)
C1-C2-C3: 125.0
C2-C3-C4: 119.8
C2-C3-C14: 121.3
C4-C3-C14: 118.8
C3-C4-N5: 125.8
C4-N5-C6: 116.1
N5-C6-C7: 120.1
N5-C6-C13: 123.2
C7-C6-C13: 116.7
C6-C7-C8: 117.1
C7-C8-C9: 121.9
C7-C8-N11: 123.9
C9-C8-N11: 114.2
C8-C9-O10: 123.1

CN(C)c1cccc(C=O)c1N(C)C

bond: length (Å)
C1-N2: 1.449
N2-C3: 1.457
N2-C4: 1.416
C4:C5: 1.395
C5:C6: 1.393
C6:C7: 1.380
C7:C8: 1.396
C8-C9: 1.480
C9=O10: 1.213
C8:C11: 1.405
C11-N12: 1.402
N12-C13: 1.446
N12-C14: 1.445
C11:C4: 1.419

angle: value (degrees)
C1-N2-C3: 110.6
C1-N2-C4: 115.9
C3-N2-C4: 113.0
N2-C4-C5: 121.7
N2-C4-C11: 119.5
C5-C4-C11: 118.8
C4-C5-C6: 121.9
C5-C6-C7: 119.6
C6-C7-C8: 119.7
C7-C8-C9: 117.8
C7-C8-C11: 121.5
C9-C8-C11: 120.4
C8-C9-O10: 123.8
C8-C11-N12: 118.3

COCC(=O)CCC(=O)S

bond: length (Å)
C1-O2: 1.418
O2-C3: 1.403
C3-C4: 1.522
C4=O5: 1.211
C4-C6: 1.512
C6-C7: 1.514
C7-C8: 1.512
C8=O9: 1.204
C8-S10: 1.782

angle: value (degrees)
C1-O2-C3: 111.4
O2-C3-C4: 114.1
C3-C4-O5: 120.4
C3-C4-C6: 117.5
O5-C4-C6: 122.0
C4-C6-C7: 111.6
C6-C7-C8: 111.2
C7-C8-O9: 123.9
C7-C8-S10: 113.2
O9-C8-S10: 122.8

CSC[C@H](O)c1ccc(C#N)cc1

bond: length (Å)
C1-S2: 1.802
S2-C3: 1.805
C3-C4: 1.531
C4-O5: 1.408
C4-C6: 1.506
C6:C7: 1.393
C7:C8: 1.388
C8:C9: 1.395
C9-C10: 1.434
C10#N11: 1.158
C9:C12: 1.396
C12:C13: 1.386
C13:C6: 1.395

angle: value (degrees)
C1-S2-C3: 99.9
S2-C3-C4: 112.9
C3-C4-O5: 110.8
C3-C4-C6: 109.7
O5-C4-C6: 109.3
C4-C6-C7: 121.1
C4-C6-C13: 119.4
C7-C6-C13: 119.5
C6-C7-C8: 120.3
C7-C8-C9: 119.9
C8-C9-C10: 119.9
C8-C9-C12: 120.1
C10-C9-C12: 119.9
C9-C10-N11: 179.8

CC(=O)NC[C@H](C)OC(=O)CB(O)O

bond: length (Å)
C1-C2: 1.508
C2=O3: 1.218
C2-N4: 1.362
N4-C5: 1.444
C5-C6: 1.515
C6-C7: 1.511
C6-O8: 1.451
O8-C9: 1.336
C9=O10: 1.214
C9-C11: 1.496
C11-B12: 1.588
B12-O13: 1.353
B12-O14: 1.360

angle: value (degrees)
C1-C2-O3: 122.4
C1-C2-N4: 115.6
O3-C2-N4: 122.0
C2-N4-C5: 120.7
N4-C5-C6: 112.6
C5-C6-C7: 112.6
C5-C6-O8: 105.0
C7-C6-O8: 109.9
C6-O8-C9: 116.7
O8-C9-O10: 123.2
O8-C9-C11: 112.9
O10-C9-C11: 123.9
C9-C11-B12: 112.9
C11-B12-O13: 122.3

ON[C@H]1CCC[C@H]1/N=C\[C@@H]1CCOC1

bond: length (Å)
O1-N2: 1.446
N2-C3: 1.450
C3-C4: 1.533
C4-C5: 1.544
C5-C6: 1.539
C6-C7: 1.527
C7-N8: 1.451
N8=C9: 1.272
C9-C10: 1.499
C10-C11: 1.531
C11-C12: 1.516
C12-O13: 1.423
O13-C14: 1.426
C7-C3: 1.541
C14-C10: 1.537

angle: value (degrees)
O1-N2-C3: 107.6
N2-C3-C4: 110.3
N2-C3-C7: 116.9
C4-C3-C7: 104.4
C3-C4-C5: 105.6
C4-C5-C6: 105.6
C5-C6-C7: 104.6
C6-C7-N8: 108.7
C6-C7-C3: 101.1
N8-C7-C3: 108.2
C7-N8-C9: 121.4
N8-C9-C10: 130.8
C9-C10-C11: 112.3
C9-C10-C14: 112.0